**Bond strengths (calculated, isolated molecules, 298.15 K, ±2 kJ/mol)**

CC(=O)NCN(C)C(=O)COC(C)=O

bond: radicals formed | bond dissociation enthalpy (kJ/mol)
C-O: [CH2]C(=O)N(C)CNC(C)=O + CC([O])=O | 351
C-C: CC(=O)NCN(C)[C]=O + [CH2]OC(C)=O | 356
C-N: [CH2]NC(C)=O + C[N]C(=O)COC(C)=O | 367
C-N: CC(=O)NC[N]C(=O)COC(C)=O + [CH3] | 375
C-C: [CH3] + CC(=O)OCC(=O)N(C)CN[C]=O | 376
C-H: CC(=O)N[CH]N(C)C(=O)COC(C)=O + [H] | 387
C-N: CC([NH])=O + [CH2]N(C)C(=O)COC(C)=O | 388
C-H: [CH2]N(CNC(C)=O)C(=O)COC(C)=O + [H] | 392
C-N: C[N]CNC(C)=O + CC(=O)OC[C]=O | 395
C-H: CC(=O)NCN(C)C(=O)[CH]OC(C)=O + [H] | 401
C-C: CC(=O)NCN(C)C(=O)CO[C]=O + [CH3] | 403
C-H: [CH2]C(=O)NCN(C)C(=O)COC(C)=O + [H] | 413
C-H: [CH2]C(=O)OCC(=O)N(C)CNC(C)=O + [H] | 413
C-N: C[C]=O + CC(=O)OCC(=O)N(C)C[NH] | 418
C-O: CC(=O)NCN(C)C(=O)C[O] + C[C]=O | 420
N-H: CC(=O)[N]CN(C)C(=O)COC(C)=O + [H] | 460

C=Cc1cc(C(F)(F)F)on1

C-H: C=[C]c1cc(C(F)(F)F)on1 + [H] | 454
C-C: C=Cc1c[c]on1 + F[C](F)F | 467
C-H: [CH]=Cc1cc(C(F)(F)F)on1 + [H] | 468
C-F: C=Cc1cc([C](F)F)on1 + [F] | 495
C-H: C=Cc1[c]c(C(F)(F)F)on1 + [H] | 511
C-C: [CH]=C + FC(F)(F)c1c[c]no1 | 514

COC1CCCC(N)C1

C-O: [CH3] + NC1CCCC([O])C1 | 348
C-O: C[O] + NC1C[CH]CCC1 | 361
C-N: COC1C[CH]CCC1 + [NH2] | 361
C-H: COC1CCC[C](N)C1 + [H] | 380
C-H: CO[C]1CCCC(N)C1 + [H] | 397
C-H: [CH2]OC1CCCC(N)C1 + [H] | 398
C-H: COC1C[CH]CC(N)C1 + [H] | 414
C-H: COC1[CH]CCC(N)C1 + [H] | 416
C-H: COC1CC[CH]C(N)C1 + [H] | 417
C-H: COC1[CH]C(N)CCC1 + [H] | 418
N-H: COC1CCCC([NH])C1 + [H] | 419